Bond lengths and angles, calculated (gas phase, atoms numbered as in the SMILES, hydrogens last):

CCc1ccnc([Si](C)(C)C)n1:

bond: length (Å)
- C1-C2: 1.527
- C2-C3: 1.499
- C3:C4: 1.391
- C4:C5: 1.385
- C5:N6: 1.335
- N6:C7: 1.345
- C7-Si8: 1.895
- Si8-C9: 1.860
- Si8-C10: 1.866
- Si8-C11: 1.864
- C7:N12: 1.345
- N12:C3: 1.337

angle: value (degrees)
- C1-C2-C3: 111.0
- C2-C3-C4: 122.6
- C2-C3-N12: 116.7
- C4-C3-N12: 120.6
- C3-C4-C5: 117.3
- C4-C5-N6: 122.6
- C5-N6-C7: 116.3
- N6-C7-Si8: 119.5
- N6-C7-N12: 125.0
- Si8-C7-N12: 115.5
- C7-Si8-C9: 109.0
- C7-Si8-C10: 107.1
- C7-Si8-C11: 107.2
- C9-Si8-C10: 111.3

CCc1nccc(C(=O)OC)n1:

bond: length (Å)
- C1-C2: 1.528
- C2-C3: 1.497
- C3:N4: 1.340
- N4:C5: 1.333
- C5:C6: 1.386
- C6:C7: 1.387
- C7-C8: 1.503
- C8=O9: 1.207
- C8-O10: 1.328
- O10-C11: 1.433
- C7:N12: 1.332
- N12:C3: 1.337

angle: value (degrees)
- C1-C2-C3: 110.5
- C2-C3-N4: 117.3
- C2-C3-N12: 117.1
- N4-C3-N12: 125.6
- C3-N4-C5: 116.6
- N4-C5-C6: 122.5
- C5-C6-C7: 116.0
- C6-C7-C8: 118.3
- C6-C7-N12: 122.7
- C8-C7-N12: 119.0
- C7-C8-O9: 122.3
- C7-C8-O10: 113.0
- O9-C8-O10: 124.6
- C8-O10-C11: 114.1

CCc1nccc(C(C)C)n1:

bond: length (Å)
- C1-C2: 1.528
- C2-C3: 1.498
- C3:N4: 1.339
- N4:C5: 1.333
- C5:C6: 1.385
- C6:C7: 1.390
- C7-C8: 1.506
- C8-C9: 1.527
- C8-C10: 1.527
- C7:N11: 1.338
- N11:C3: 1.336

angle: value (degrees)
- C1-C2-C3: 110.5
- C2-C3-N4: 117.0
- C2-C3-N11: 117.0
- N4-C3-N11: 125.9
- C3-N4-C5: 116.0
- N4-C5-C6: 122.7
- C5-C6-C7: 117.1
- C6-C7-C8: 122.4
- C6-C7-N11: 120.8
- C8-C7-N11: 116.8
- C7-C8-C9: 110.2
- C7-C8-C10: 110.2
- C9-C8-C10: 110.7
- C7-N11-C3: 117.6